Isomers, computed (isolated molecules, 298.15 K)

C9H14BBrN4O3 (±0.3 kcal/mol):

isomer                          relative enthalpy (kcal/mol)
CNc1c(Br)cc(B(O)O/C=C/NN)nc1OC  0.4
CNc1c(Br)cc(B(O)O/C=C\NN)nc1OC  0.0

C10H18O5S (±0.7 kcal/mol):

isomer                                         relative enthalpy (kcal/mol)
CC[C@@]1([C@@H](CO)C(=O)OC)OCSC[C@H]1O         11.1
COC(=O)CS(=O)(=O)C[C@@H]1CC[C@H](CO)C1         9.8
CS[C@@H]1CC[C@H](O)[C@@](O)(CC(O)O)[C@@H]1C=O  3.4
COC(=O)[C@@H]1[C@@H](CO)CCC[C@H]1S(C)(=O)=O    0.0

C15H27N3O (±0.3 kcal/mol):

isomer                                  relative enthalpy (kcal/mol)
O=C(NC1CCCCC1)N1CCC[C@@H]2NCCC[C@@H]21  6.8
O=C(NC1CCCCC1)N1CCC[C@@H]2NCCC[C@H]21   0.0